## Conformers of Cc1ccc(/C=N\OC(=O)CP(C)C)cc1 (computed, isolated molecules, atoms numbered as in the SMILES, hydrogens last, ±0.4 kJ/mol)

conformer	shape	relative energy (kJ/mol)
1	C4-C5-C6-N7 180°; C6-N7-O8-C9 180°; N7-O8-C9-O10 178°; O8-C9-C11-P12 -94°; C9-C11-P12-C13 44°	0.00
2	C4-C5-C6-N7 1°; C6-N7-O8-C9 177°; N7-O8-C9-O10 2°; O8-C9-C11-P12 95°; C9-C11-P12-C13 58°	1.66
3	C4-C5-C6-N7 11°; C6-N7-O8-C9 172°; N7-O8-C9-O10 2°; O8-C9-C11-P12 95°; C9-C11-P12-C13 57°	1.72
4	C4-C5-C6-N7 177°; C6-N7-O8-C9 -177°; N7-O8-C9-O10 4°; O8-C9-C11-P12 96°; C9-C11-P12-C13 -43°	1.92
5	C4-C5-C6-N7 165°; C6-N7-O8-C9 170°; N7-O8-C9-O10 -6°; O8-C9-C11-P12 74°; C9-C11-P12-C13 167°	5.58